# Effects of one substituent, computed (gas phase, 298.15 K, machine-learned potential, ±0.5 kcal/mol)

## Bond dissociation enthalpy

substituent: molecule; product; bond dissociation enthalpy (kcal/mol)
methoxy: COCC(=O)C(O)OC(F)(F)F; COCC(=O)C([O])OC(F)(F)F + [H]; 106.7
2-furyl: O=C(Cc1ccco1)C(O)OC(F)(F)F; [O]C(OC(F)(F)F)C(=O)Cc1ccco1 + [H]; 106.2
cyanomethyl: N#CCCC(=O)C(O)OC(F)(F)F; N#CCCC(=O)C([O])OC(F)(F)F + [H]; 106.5
H: CC(=O)C(O)OC(F)(F)F; CC(=O)C([O])OC(F)(F)F + [H]; 105.4
methyl: CCC(=O)C(O)OC(F)(F)F; CCC(=O)C([O])OC(F)(F)F + [H]; 105.1
hydroxy: O=C(CO)C(O)OC(F)(F)F; [O]C(OC(F)(F)F)C(=O)CO + [H]; 107.3

acetamido: COc1cscc1NC(C)=O; COc1cs[c]c1NC(C)=O + [H]; 118.8
carbamoyl: COc1cscc1C(N)=O; COc1cs[c]c1C(N)=O + [H]; 119.9
benzyl: COc1cscc1Cc1ccccc1; COc1cs[c]c1Cc1ccccc1 + [H]; 118.2
trifluoromethyl: COc1cscc1C(F)(F)F; COc1cs[c]c1C(F)(F)F + [H]; 119.2
hydroxy: COc1cscc1O; COc1cs[c]c1O + [H]; 119.6
cyclopropyl: COc1cscc1C1CC1; COc1cs[c]c1C1CC1 + [H]; 117.4
amino: COc1cscc1N; COc1cs[c]c1N + [H]; 118.4
methylthio: COc1cscc1SC; COc1cs[c]c1SC + [H]; 118.4
hydroxymethyl: COc1cscc1CO; COc1cs[c]c1CO + [H]; 117.8
chloro: COc1cscc1Cl; COc1cs[c]c1Cl + [H]; 119.3
acetyl: COc1cscc1C(C)=O; COc1cs[c]c1C(C)=O + [H]; 119.3
formyl: COc1cscc1C=O; COc1cs[c]c1C=O + [H]; 119.4

## Imine formation with methylamine with CN

substituent: molecule; product; reaction enthalpy (kcal/mol)
bromo: CS(=O)(=O)CC(=O)c1cccc(Br)c1; CN=C(CS(C)(=O)=O)c1cccc(Br)c1 + O; -1.9
hydroxy: CS(=O)(=O)CC(=O)c1cccc(O)c1; CN=C(CS(C)(=O)=O)c1cccc(O)c1 + O; -2.1
methoxy: COc1cccc(C(=O)CS(C)(=O)=O)c1; CN=C(CS(C)(=O)=O)c1cccc(OC)c1 + O; -0.6
cyano: CS(=O)(=O)CC(=O)c1cccc(C#N)c1; CN=C(CS(C)(=O)=O)c1cccc(C#N)c1 + O; -2.2
vinyl: C=Cc1cccc(C(=O)CS(C)(=O)=O)c1; C=Cc1cccc(C(CS(C)(=O)=O)=NC)c1 + O; -1.1
methyl: Cc1cccc(C(=O)CS(C)(=O)=O)c1; CN=C(CS(C)(=O)=O)c1cccc(C)c1 + O; -1.2
methoxycarbonyl: COC(=O)c1cccc(C(=O)CS(C)(=O)=O)c1; CN=C(CS(C)(=O)=O)c1cccc(C(=O)OC)c1 + O; -1.8
aminomethyl: CS(=O)(=O)CC(=O)c1cccc(CN)c1; CN=C(CS(C)(=O)=O)c1cccc(CN)c1 + O; -1.0
hydroxymethyl: CS(=O)(=O)CC(=O)c1cccc(CO)c1; CN=C(CS(C)(=O)=O)c1cccc(CO)c1 + O; -1.0
methylsulfonyl: CS(=O)(=O)CC(=O)c1cccc(S(C)(=O)=O)c1; CN=C(CS(C)(=O)=O)c1cccc(S(C)(=O)=O)c1 + O; -1.7
tert-butyl: CC(C)(C)c1cccc(C(=O)CS(C)(=O)=O)c1; CN=C(CS(C)(=O)=O)c1cccc(C(C)(C)C)c1 + O; -1.2
ethynyl: C#Cc1cccc(C(=O)CS(C)(=O)=O)c1; C#Cc1cccc(C(CS(C)(=O)=O)=NC)c1 + O; -1.8